# Addition of methanol to the carbonyl group with CO by substituent (calculated, gas phase, 298.15 K, ±0.03 eV)

substituent: molecule, product, reaction enthalpy (eV)
- bromo: NCCC(=O)c1cccc(Br)c1, COC(O)(CCN)c1cccc(Br)c1, -0.487
- amino: NCCC(=O)c1cccc(N)c1, COC(O)(CCN)c1cccc(N)c1, -0.428
- dimethylamino: CN(C)c1cccc(C(=O)CCN)c1, COC(O)(CCN)c1cccc(N(C)C)c1, -0.420
- methylsulfonyl: CS(=O)(=O)c1cccc(C(=O)CCN)c1, COC(O)(CCN)c1cccc(S(C)(=O)=O)c1, -0.400
- hydroxymethyl: NCCC(=O)c1cccc(CO)c1, COC(O)(CCN)c1cccc(CO)c1, -0.380
- mercapto: NCCC(=O)c1cccc(S)c1, COC(O)(CCN)c1cccc(S)c1, -0.343
- isopropyl: CC(C)c1cccc(C(=O)CCN)c1, COC(O)(CCN)c1cccc(C(C)C)c1, -0.319
- tert-butyl: CC(C)(C)c1cccc(C(=O)CCN)c1, COC(O)(CCN)c1cccc(C(C)(C)C)c1, -0.240